Computed conformers (gas phase, atoms numbered as in the SMILES, hydrogens last, ±0.4 kJ/mol)

C=C[C@H](CCO)O/C=C\CC(C)=O:

| conformer | shape | ΔE (kJ/mol) |
| --- | --- | --- |
| 1 | C1-C2-C3-C4 -122°; C2-C3-C4-C5 155°; C3-C4-C5-O6 50°; C4-C5-O6-H22 59°; C2-C3-O7-C8 -79°; hydrogen bond O6-H···O13 1.95 Å | 0.0 |
| 2 | C1-C2-C3-C4 114°; C2-C3-C4-C5 174°; C3-C4-C5-O6 -62°; C4-C5-O6-H22 177°; C2-C3-O7-C8 -79° | 0.8 |
| 3 | C1-C2-C3-C4 -118°; C2-C3-C4-C5 177°; C3-C4-C5-O6 -63°; C4-C5-O6-H22 174°; C2-C3-O7-C8 -72° | 2.5 |
| 4 | C1-C2-C3-C4 -116°; C2-C3-C4-C5 65°; C3-C4-C5-O6 61°; C4-C5-O6-H22 -179°; C2-C3-O7-C8 -69° | 3.9 |
| 5 | C1-C2-C3-C4 -112°; C2-C3-C4-C5 -60°; C3-C4-C5-O6 -68°; C4-C5-O6-H22 42°; C2-C3-O7-C8 -66° | 6.5 |

C=C[C@H](CCO)O/C=C\CCO:

| conformer | shape | ΔE (kJ/mol) |
| --- | --- | --- |
| 1 | C1-C2-C3-C4 -120°; C2-C3-C4-C5 -170°; C3-C4-C5-O6 -52°; C4-C5-O6-H21 83°; C2-C3-O7-C8 -69° | 0.0 |
| 2 | C1-C2-C3-C4 -118°; C2-C3-C4-C5 -178°; C3-C4-C5-O6 76°; C4-C5-O6-H21 -47°; C2-C3-O7-C8 -68° | 0.9 |
| 3 | C1-C2-C3-C4 -119°; C2-C3-C4-C5 -169°; C3-C4-C5-O6 77°; C4-C5-O6-H21 -44°; C2-C3-O7-C8 -67°; hydrogen bond O12-H···O6 2.29 Å | 1.6 |
| 4 | C1-C2-C3-C4 -120°; C2-C3-C4-C5 178°; C3-C4-C5-O6 74°; C4-C5-O6-H21 -48°; C2-C3-O7-C8 -71° | 1.7 |
| 5 | C1-C2-C3-C4 112°; C2-C3-C4-C5 178°; C3-C4-C5-O6 75°; C4-C5-O6-H21 -49°; C2-C3-O7-C8 -76° | 2.8 |